Computed conformers of NS(=O)(=O)[C@H]1CCC[C@H]2CCC[C@H]21 (gas phase, atoms numbered as in the SMILES, hydrogens last, ±0.4 kJ/mol):

conformer	shape	ΔE (kJ/mol)
1	H14-N1-S2-O3 0°; N1-S2-C5-C6 67°; S2 on C5 equatorial; C10 on C9 equatorial; C12 on C13 axial	0.0
2	H14-N1-S2-O3 135°; N1-S2-C5-C6 -55°; S2 on C5 equatorial; C10 on C9 equatorial; C12 on C13 axial	1.8
3	H14-N1-S2-O3 -4°; N1-S2-C5-C6 63°	15.2
4	H14-N1-S2-O3 3°; N1-S2-C5-C6 176°	17.5